## Calculated reaction enthalpies from bond strengths (isolated molecules, 298.15 K, bond dissociation enthalpies in kcal/mol, from a machine-learned potential, ±0.5 kcal/mol)

CC(CCN)C[N+](=O)[O-] + bromine (BrBr) → CC(CCBr)C[N+](=O)[O-] + NBr: ΔH 8.3 kcal/mol
  broken: C-N in CC(CCN)C[N+](=O)[O-] 85.5, Br-Br in bromine (BrBr) 46.0
  formed: C-Br in CC(CCBr)C[N+](=O)[O-] 71.1, N-Br in NBr 52.1

CC(CCO)CC(=O)O + hydrogen chloride (Cl) → OCCl + CC(C)CC(=O)O: ΔH 4.9 kcal/mol
  broken: C-C in CC(CCO)CC(=O)O 87.1, Cl-H in hydrogen chloride (Cl) 103.0
  formed: C-Cl in OCCl 83.2, C-H in CC(C)CC(=O)O 102.0